## Reaction energies (calculated, isolated molecules, 298.15 K, ±4 kJ/mol)

reaction: heat of reaction (kJ/mol), Gibbs energy of reaction (kJ/mol)
CNS(=O)(=O)c1ccccc1[N+](=O)[O-] + O ⇌ CNS(=O)(=O)c1ccccc1 + O[N+](=O)[O-]: 103.3, 96.2
CNS(=O)(=O)c1ccccc1Cl + Cl ⇌ CNS(=O)(=O)c1ccccc1 + ClCl: 112.3, 109.3
CNS(=O)(=O)c1cccc([N+](=O)[O-])c1 + O ⇌ CNS(=O)(=O)c1ccccc1 + O[N+](=O)[O-]: 116.1, 111.0
O=S(=O)(NCCl)c1ccccc1 + Cl ⇌ CNS(=O)(=O)c1ccccc1 + ClCl: 124.3, 121.0
CNS(=O)(=O)c1cccc(Cl)c1 + Cl ⇌ CNS(=O)(=O)c1ccccc1 + ClCl: 119.2, 116.7
CO + O=C(O)CNS(=O)(=O)c1cccc(Br)c1 ⇌ COC(=O)CNS(=O)(=O)c1cccc(Br)c1 + O: -26.1, -19.4
COC(=O)CNS(=O)(=O)c1cccc(Br)c1Cl + Cl ⇌ COC(=O)CNS(=O)(=O)c1cccc(Br)c1 + ClCl: 97.6, 93.8
O=C(CNS(=O)(=O)c1cccc(Br)c1)OCCl + Cl ⇌ COC(=O)CNS(=O)(=O)c1cccc(Br)c1 + ClCl: 109.2, 105.1
COC(=O)CNS(=O)(=O)c1ccc([N+](=O)[O-])c(Br)c1 + O ⇌ COC(=O)CNS(=O)(=O)c1cccc(Br)c1 + O[N+](=O)[O-]: 91.6, 84.7
COC(=O)CNS(=O)(=O)c1cc(Cl)cc(Br)c1 + Cl ⇌ COC(=O)CNS(=O)(=O)c1cccc(Br)c1 + ClCl: 116.0, 113.2
CCNS(=O)(=O)c1cccc(Br)c1 + COC=O ⇌ COC(=O)CNS(=O)(=O)c1cccc(Br)c1 + C: -39.7, -26.5
COC(=O)CNS(=O)(=O)c1cccc(Cl)c1 + Br ⇌ COC(=O)CNS(=O)(=O)c1cccc(Br)c1 + Cl: -14.4, -11.2
CNS(=O)(=O)c1cccc(Br)c1 + COC(C)=O ⇌ COC(=O)CNS(=O)(=O)c1cccc(Br)c1 + C: -18.4, -1.4
CCNS(=O)(=O)c1cccc(C#N)c1 + COC=O ⇌ COC(=O)CNS(=O)(=O)c1cccc(C#N)c1 + C: -39.5, -26.9
CO + N#Cc1cccc(S(=O)(=O)NCC(=O)O)c1 ⇌ COC(=O)CNS(=O)(=O)c1cccc(C#N)c1 + O: -25.8, -19.5
COC(=O)CNS(=O)(=O)c1ccc(Cl)c(C#N)c1 + Cl ⇌ COC(=O)CNS(=O)(=O)c1cccc(C#N)c1 + ClCl: 103.5, 103.2
COC(=O)CNS(=O)(=O)c1cc(C#N)ccc1Cl + Cl ⇌ COC(=O)CNS(=O)(=O)c1cccc(C#N)c1 + ClCl: 101.9, 99.8
COC(=O)CNS(=O)(=O)c1cccc(C(N)=O)c1 ⇌ COC(=O)CNS(=O)(=O)c1cccc(C#N)c1 + O: 82.9, 34.2
C#N + COC(=O)CNS(=O)(=O)c1cccc(C)c1 ⇌ COC(=O)CNS(=O)(=O)c1cccc(C#N)c1 + C: -29.6, -25.2
COC(=O)CNS(=O)(=O)c1ccc([N+](=O)[O-])c(C#N)c1 + O ⇌ COC(=O)CNS(=O)(=O)c1cccc(C#N)c1 + O[N+](=O)[O-]: 84.7, 78.0
COC(=O)CNS(=O)(=O)c1cc(C#N)ccc1[N+](=O)[O-] + O ⇌ COC(=O)CNS(=O)(=O)c1cccc(C#N)c1 + O[N+](=O)[O-]: 85.1, 77.9
COC(=O)CNS(=O)(=O)c1cccc(C(N)=O)c1[N+](=O)[O-] + O ⇌ COC(=O)CNS(=O)(=O)c1cccc(C(N)=O)c1 + O[N+](=O)[O-]: 76.3, 68.6
NC(=O)c1cccc(S(=O)(=O)NCC(=O)OCCl)c1 + Cl ⇌ COC(=O)CNS(=O)(=O)c1cccc(C(N)=O)c1 + ClCl: 111.3, 107.2
COC(=O)CNS(=O)(=O)c1cc(C(N)=O)ccc1[N+](=O)[O-] + O ⇌ COC(=O)CNS(=O)(=O)c1cccc(C(N)=O)c1 + O[N+](=O)[O-]: 86.7, 80.2
COC(=O)CNS(=O)(=O)c1cccc(C(=O)O)c1 + N ⇌ COC(=O)CNS(=O)(=O)c1cccc(C(N)=O)c1 + O: -12.0, -11.7
CO + NC(=O)c1cccc(S(=O)(=O)NCC(=O)O)c1 ⇌ COC(=O)CNS(=O)(=O)c1cccc(C(N)=O)c1 + O: -25.7, -21.6
COC(=O)C(Cl)NS(=O)(=O)c1cccc(C(N)=O)c1 + Cl ⇌ COC(=O)CNS(=O)(=O)c1cccc(C(N)=O)c1 + ClCl: 107.4, 102.4
CNS(=O)(=O)c1cccc(C(N)=O)c1 + COC(C)=O ⇌ COC(=O)CNS(=O)(=O)c1cccc(C(N)=O)c1 + C: -20.0, -2.9
COC(=O)CNS(=O)(=O)c1cc(Cl)cc(C(N)=O)c1 + Cl ⇌ COC(=O)CNS(=O)(=O)c1cccc(C(N)=O)c1 + ClCl: 114.2, 112.5
COC(=O)CNS(=O)(=O)c1cc(C)ccc1[N+](=O)[O-] + O ⇌ COC(=O)CNS(=O)(=O)c1cccc(C)c1 + O[N+](=O)[O-]: 95.7, 90.0
CO + Cc1cccc(S(=O)(=O)NCC(=O)O)c1 ⇌ COC(=O)CNS(=O)(=O)c1cccc(C)c1 + O: -25.1, -18.4
COC(=O)CNS(=O)(=O)c1ccc(Cl)c(C)c1 + Cl ⇌ COC(=O)CNS(=O)(=O)c1cccc(C)c1 + ClCl: 125.2, 119.8
COC(=O)CNS(=O)(=O)c1cc(C)cc([N+](=O)[O-])c1 + O ⇌ COC(=O)CNS(=O)(=O)c1cccc(C)c1 + O[N+](=O)[O-]: 118.4, 111.9
COC(=O)CNS(=O)(=O)c1cccc(C)c1Cl + Cl ⇌ COC(=O)CNS(=O)(=O)c1cccc(C)c1 + ClCl: 108.5, 103.9
COC(=O)C(Cl)NS(=O)(=O)c1cccc(C)c1 + Cl ⇌ COC(=O)CNS(=O)(=O)c1cccc(C)c1 + ClCl: 106.9, 104.0
CNS(=O)(=O)c1cccc(C)c1 + COC(C)=O ⇌ COC(=O)CNS(=O)(=O)c1cccc(C)c1 + C: -16.6, -0.2
Cc1cccc(S(=O)(=O)NCC(=O)OCCl)c1 + Cl ⇌ COC(=O)CNS(=O)(=O)c1cccc(C)c1 + ClCl: 116.1, 112.2
CCCc1cccc(S(=O)(=O)NCC(=O)OC)c1 ⇌ COC(=O)CNS(=O)(=O)c1cccc(C2CC2)c1 + [H][H]: 157.5, 122.1
COC(=O)CNS(=O)(=O)c1cccc(C2(Cl)CC2)c1 + Cl ⇌ COC(=O)CNS(=O)(=O)c1cccc(C2CC2)c1 + ClCl: 127.8, 121.6
CNS(=O)(=O)c1cccc(C2CC2)c1 + COC(C)=O ⇌ COC(=O)CNS(=O)(=O)c1cccc(C2CC2)c1 + C: -8.0, 6.2
COC(=O)CNS(=O)(=O)c1cccc(C2CC2Cl)c1 + Cl ⇌ COC(=O)CNS(=O)(=O)c1cccc(C2CC2)c1 + ClCl: 120.7, 115.0
COC(=O)CNS(=O)(=O)c1cccc(C(C)C)c1 ⇌ COC(=O)CNS(=O)(=O)c1cccc(C2CC2)c1 + [H][H]: 161.8, 126.3
COC(=O)CNS(=O)(=O)c1cc(Cl)cc(C2CC2)c1 + Cl ⇌ COC(=O)CNS(=O)(=O)c1cccc(C2CC2)c1 + ClCl: 130.0, 124.1
CCNS(=O)(=O)c1cccc(C2CC2)c1 + COC=O ⇌ COC(=O)CNS(=O)(=O)c1cccc(C2CC2)c1 + C: -29.7, -19.4
COC(=O)CNS(=O)(=O)c1cc(C2CC2)cc([N+](=O)[O-])c1 + O ⇌ COC(=O)CNS(=O)(=O)c1cccc(C2CC2)c1 + O[N+](=O)[O-]: 121.0, 114.2